Computed bond strengths (gas phase, 298.15 K, ±0.4 kcal/mol)

CC(=O)OCCC(C)C:

bond: radicals formed; bond dissociation enthalpy (kcal/mol)
- C-C: C[CH]CCOC(C)=O + [CH3]; 88.4
- C-C: [CH2]COC(C)=O + C[CH]C; 88.6
- C-O: CC([O])=O + [CH2]CC(C)C; 89.3
- C-C: [CH2]OC(C)=O + [CH2]C(C)C; 89.4
- C-C: [CH3] + CC(C)CCO[C]=O; 93.9
- C-H: C[C](C)CCOC(C)=O + [H]; 96.7
- C-H: CC(=O)O[CH]CC(C)C + [H]; 97.5
- C-H: [CH2]C(=O)OCCC(C)C + [H]; 98.5
- C-H: CC(=O)OC[CH]C(C)C + [H]; 100.0
- C-O: C[C]=O + CC(C)CC[O]; 100.1
- C-H: [CH2]C(C)CCOC(C)=O + [H]; 101.8

CC(CBr)[N+](=O)[O-]:

- C-N: C[CH]CBr + O=[N+][O-]; 56.6
- C-Br: [CH2]C(C)[N+](=O)[O-] + [Br]; 70.0
- C-C: C[CH][N+](=O)[O-] + [CH2]Br; 84.6
- C-C: [CH3] + O=[N+]([O-])[CH]CBr; 87.6
- C-H: C[C](CBr)[N+](=O)[O-] + [H]; 92.3
- C-H: CC([CH]Br)[N+](=O)[O-] + [H]; 99.3
- C-H: [CH2]C(CBr)[N+](=O)[O-] + [H]; 103.0

COCC1CCN1:

- C-O: [CH3] + [O]CC1CCN1; 83.7
- C-C: [CH2]OC + [CH]1CCN1; 84.1
- C-O: C[O] + [CH2]C1CCN1; 85.1
- C-H: COC[C]1CCN1 + [H]; 93.4
- C-H: COCC1C[CH]N1 + [H]; 93.9
- C-H: CO[CH]C1CCN1 + [H]; 94.7
- N-H: COCC1CC[N]1 + [H]; 94.9
- C-H: [CH2]OCC1CCN1 + [H]; 96.2
- C-H: COCC1[CH]CN1 + [H]; 102.1